## Electron affinities of radicals (calculated, gas phase, 298.15 K, from a machine-learned potential, ±0.02 eV)

| radical | anion | electron affinity (eV) |
| --- | --- | --- |
| [O]C(=O)CCSCC(F)F | O=C([O-])CCSCC(F)F | 3.923 |
| O=C(O)[CH]CSCC(F)F | O=C(O)[CH-]CSCC(F)F | 2.246 |
| CN(C)C1=C[N]C(C#N)=N1 | CN(C)c1c[n-]c(C#N)n1 | 2.664 |